## Electron affinities of radicals (computed, gas phase, 298.15 K, ±2 kJ/mol)

radical: anion, electron affinity (kJ/mol)
[O]C(OCCn1ncnn1)C1CCCCOC1: [O-]C(OCCn1ncnn1)C1CCCCOC1, 291
[NH]Cc1ccnc(S)n1: [NH-]Cc1ccnc(S)n1, 141
[CH2]C(=O)OC1COC(CN)C1: [CH2-]C(=O)OC1COC(CN)C1, 191
CC(=O)OC1COC(C[NH])C1: CC(=O)OC1COC(C[NH-])C1, 105
C=CCOc1cc(C[N]N)c(C)cc1NCc1ccccc1: C=CCOc1cc(C[N-]N)c(C)cc1NCc1ccccc1, 34
C=CCOc1cc(CN[NH])c(C)cc1NCc1ccccc1: C=CCOc1cc(CN[NH-])c(C)cc1NCc1ccccc1, 29
C=CCOc1cc(CNN)c(C)cc1[N]Cc1ccccc1: C=CCOc1cc(CNN)c(C)cc1[N-]Cc1ccccc1, 199
[CH2]C(=O)OCOC(=O)C(N)F: [CH2-]C(=O)OCOC(=O)C(N)F, 220
CC(=O)OCOC(=O)[C](N)F: CC(=O)OCOC(=O)[C-](N)F, 148